Effects of one substituent (calculated, isolated molecules, 298.15 K, ±0.02 eV)

Bond dissociation enthalpy:

substituent: molecule, product, bond dissociation enthalpy (eV)
2-furyl: ClC(Cl)Cc1ccco1, Cl[CH]Cl + [CH2]c1ccco1, 3.132
cyano: N#CCC(Cl)Cl, [CH2]C#N + Cl[CH]Cl, 3.352
carboxy: O=C(O)CC(Cl)Cl, [CH2]C(=O)O + Cl[CH]Cl, 3.563
methoxy: COCC(Cl)Cl, [CH2]OC + Cl[CH]Cl, 3.605
fluoro: FCC(Cl)Cl, [CH2]F + Cl[CH]Cl, 3.783
ethyl: CCCC(Cl)Cl, [CH2]CC + Cl[CH]Cl, 3.815
H: CC(Cl)Cl, [CH3] + Cl[CH]Cl, 3.831
2-hydroxyethyl: OCCCC(Cl)Cl, [CH2]CCO + Cl[CH]Cl, 3.839
hydroxymethyl: OCCC(Cl)Cl, [CH2]CO + Cl[CH]Cl, 3.848
aminomethyl: NCCC(Cl)Cl, [CH2]CN + Cl[CH]Cl, 3.864

phenyl: NC1CCN(c2ccccc2)C1, NC1[CH]N(c2ccccc2)CC1 + [H], 3.876
hydroxymethyl: NC1CCN(CO)C1, NC1[CH]N(CO)CC1 + [H], 3.941
ethyl: CCN1CCC(N)C1, CCN1[CH]C(N)CC1 + [H], 3.947
isopropyl: CC(C)N1CCC(N)C1, CC(C)N1[CH]C(N)CC1 + [H], 3.948
ethynyl: C#CN1CCC(N)C1, C#CN1[CH]C(N)CC1 + [H], 3.951
H: NC1CCNC1, NC1[CH]NCC1 + [H], 3.951
cyclopropyl: NC1CCN(C2CC2)C1, NC1[CH]N(C2CC2)CC1 + [H], 3.960
amino: NC1CCN(N)C1, NC1[CH]N(N)CC1 + [H], 3.961
acetyl: CC(=O)N1CCC(N)C1, CC(=O)N1[CH]C(N)CC1 + [H], 3.961
mercapto: NC1CCN(S)C1, NC1[CH]N(S)CC1 + [H], 3.983
methylthio: CSN1CCC(N)C1, CSN1[CH]C(N)CC1 + [H], 3.985
formyl: NC1CCN(C=O)C1, NC1[CH]N(C=O)CC1 + [H], 3.988
acetamido: CC(=O)NN1CCC(N)C1, CC(=O)NN1[CH]C(N)CC1 + [H], 4.008
methoxycarbonyl: COC(=O)N1CCC(N)C1, COC(=O)N1[CH]C(N)CC1 + [H], 4.018
methoxy: CON1CCC(N)C1, CON1[CH]C(N)CC1 + [H], 4.022
acetoxy: CC(=O)ON1CCC(N)C1, CC(=O)ON1[CH]C(N)CC1 + [H], 4.024
cyano: N#CN1CCC(N)C1, N#CN1[CH]C(N)CC1 + [H], 4.026
carboxy: NC1CCN(C(=O)O)C1, NC1[CH]N(C(=O)O)CC1 + [H], 4.028
methylsulfonyl: CS(=O)(=O)N1CCC(N)C1, CS(=O)(=O)N1[CH]C(N)CC1 + [H], 4.042
trifluoromethyl: NC1CCN(C(F)(F)F)C1, NC1[CH]N(C(F)(F)F)CC1 + [H], 4.086

Proton affinity:

substituent: molecule, product, proton affinity (eV)
fluoro: CS(=O)(=O)C(F)NC(=O)c1ccccc1, CS(=O)(=O)C(F)NC(=[OH+])c1ccccc1, 8.946
cyano: CS(=O)(=O)C(C#N)NC(=O)c1ccccc1, CS(=O)(=O)C(C#N)NC(=[OH+])c1ccccc1, 8.990
chloro: CS(=O)(=O)C(Cl)NC(=O)c1ccccc1, CS(=O)(=O)C(Cl)NC(=[OH+])c1ccccc1, 9.025
carbamoyl: CS(=O)(=O)C(NC(=O)c1ccccc1)C(N)=O, CS(=O)(=O)C(NC(=[OH+])c1ccccc1)C(N)=O, 9.166
mercapto: CS(=O)(=O)C(S)NC(=O)c1ccccc1, CS(=O)(=O)C(S)NC(=[OH+])c1ccccc1, 9.170
bromo: CS(=O)(=O)C(Br)NC(=O)c1ccccc1, CS(=O)(=O)C(Br)NC(=[OH+])c1ccccc1, 9.184
carboxy: CS(=O)(=O)C(NC(=O)c1ccccc1)C(=O)O, CS(=O)(=O)C(NC(=[OH+])c1ccccc1)C(=O)O, 9.199
ethynyl: C#CC(NC(=O)c1ccccc1)S(C)(=O)=O, C#CC(NC(=[OH+])c1ccccc1)S(C)(=O)=O, 9.214
isopropyl: CC(C)C(NC(=O)c1ccccc1)S(C)(=O)=O, CC(C)C(NC(=[OH+])c1ccccc1)S(C)(=O)=O, 9.242
methylsulfonyl: CS(=O)(=O)C(NC(=O)c1ccccc1)S(C)(=O)=O, CS(=O)(=O)C(NC(=[OH+])c1ccccc1)S(C)(=O)=O, 9.245
H: CS(=O)(=O)CNC(=O)c1ccccc1, CS(=O)(=O)CNC(=[OH+])c1ccccc1, 9.277
acetamido: CC(=O)NC(NC(=O)c1ccccc1)S(C)(=O)=O, CC(=O)NC(NC(=[OH+])c1ccccc1)S(C)(=O)=O, 9.280
hydroxymethyl: CS(=O)(=O)C(CO)NC(=O)c1ccccc1, CS(=O)(=O)C(CO)NC(=[OH+])c1ccccc1, 9.322
ethyl: CCC(NC(=O)c1ccccc1)S(C)(=O)=O, CCC(NC(=[OH+])c1ccccc1)S(C)(=O)=O, 9.323
aminomethyl: CS(=O)(=O)C(CN)NC(=O)c1ccccc1, CS(=O)(=O)C(CN)NC(=[OH+])c1ccccc1, 9.371
methyl: CC(NC(=O)c1ccccc1)S(C)(=O)=O, CC(NC(=[OH+])c1ccccc1)S(C)(=O)=O, 9.381
amino: CS(=O)(=O)C(N)NC(=O)c1ccccc1, CS(=O)(=O)C(N)NC(=[OH+])c1ccccc1, 9.427
cyclopropyl: CS(=O)(=O)C(NC(=O)c1ccccc1)C1CC1, CS(=O)(=O)C(NC(=[OH+])c1ccccc1)C1CC1, 9.435
vinyl: C=CC(NC(=O)c1ccccc1)S(C)(=O)=O, C=CC(NC(=[OH+])c1ccccc1)S(C)(=O)=O, 9.437
dimethylamino: CN(C)C(NC(=O)c1ccccc1)S(C)(=O)=O, CN(C)C(NC(=[OH+])c1ccccc1)S(C)(=O)=O, 9.476